# Calculated bond strengths of CSCC(=O)OCC(=O)O (isolated molecules, 298.15 K, machine-learned potential, ±0.5 kcal/mol)

bond: radicals formed, bond dissociation enthalpy (kcal/mol)
O-H: CSCC(=O)OCC([O])=O + [H] (hydrogen atom), 111.1
C-O: CSCC(=O)OC[C]=O + [OH] (hydroxyl radical), 109.0
C-O: CSC[C]=O + [O]CC(=O)O, 100.4
C-H: [CH2]SCC(=O)OCC(=O)O + [H] (hydrogen atom), 94.7
C-H: CSCC(=O)O[CH]C(=O)O + [H] (hydrogen atom), 94.0
C-C: [CH2]OC(=O)CSC + O=[C]O, 89.8
C-H: CS[CH]C(=O)OCC(=O)O + [H] (hydrogen atom), 87.3
C-C: [CH2]SC + O=[C]OCC(=O)O, 86.6
C-O: CSCC([O])=O + [CH2]C(=O)O, 80.1
C-S: [CH3] (methyl radical) + O=C(O)COC(=O)C[S], 75.2
C-S: C[S] + [CH2]C(=O)OCC(=O)O, 68.4